Calculated positions (Å) and forces (eV/Å, ±0.009), distorted molecules. Atoms in the order of the SMILES, hydrogens last

## CC(=O)C/C=C/C=N\C(C)C

Energy above the relaxed shape: 1.592 eV

26
positions, forces
C -0.906 -2.184 -4.249 -1.198 -4.158 2.563
C -0.868 -2.286 -2.723 1.237 -6.304 1.806
O -0.482 -3.400 -2.087 -1.661 5.344 -3.387
C -1.366 -1.143 -1.937 3.415 0.848 0.071
C -1.017 -1.288 -0.521 1.389 2.045 3.376
C -0.279 -0.362 0.248 -1.904 -0.721 -2.790
C -0.139 -0.476 1.687 1.844 0.970 -0.209
N 0.548 0.293 2.476 -0.990 -0.775 -0.733
C 1.148 1.514 1.943 -2.229 0.585 2.521
C 0.049 2.635 2.086 1.736 -0.212 -2.302
C 2.321 1.811 2.849 -1.331 2.928 0.076
H -0.211 -1.532 -4.515 3.368 2.687 -1.384
H -0.740 -3.194 -4.679 -0.080 0.850 0.207
H -1.811 -1.769 -4.553 -1.779 0.484 -0.488
H -2.388 -1.033 -2.082 -1.921 0.491 -0.469
H -0.762 -0.279 -2.323 -1.026 -0.212 0.089
H -1.407 -2.119 0.042 -0.156 -0.365 -0.142
H 0.068 0.543 -0.286 -0.060 -0.611 0.462
H -0.518 -1.378 2.084 -0.600 -0.838 0.726
H 1.396 1.445 0.930 0.808 -0.203 -1.534
H 0.567 3.563 1.788 -0.468 -0.114 0.109
H -0.199 2.702 3.095 -0.771 0.108 1.605
H -0.824 2.482 1.420 0.497 -0.062 0.548
H 2.966 1.034 2.823 2.195 -2.477 -0.077
H 2.062 1.985 3.911 -0.341 -0.176 -0.647
H 2.841 2.713 2.507 0.022 -0.112 0.006

## CS[C@H]1O[C@H]1C(C)C

Energy above the relaxed shape: 1.472 eV

20
positions, forces
C 0.596 -0.852 3.422 -3.595 -6.624 -0.275
S 0.578 -1.307 1.621 -1.326 1.279 1.038
C -0.845 -0.167 1.230 2.806 0.164 -2.188
O -0.479 1.222 1.023 -0.793 -1.666 -0.877
C -0.783 0.374 -0.202 -1.373 0.724 4.329
C 0.242 0.201 -1.178 3.663 2.767 -1.472
C 0.463 1.572 -2.052 -3.754 -2.165 3.011
C -0.072 -0.890 -2.114 -0.759 -1.994 1.194
H 0.726 0.108 3.549 1.330 4.716 0.725
H -0.480 -1.124 3.892 2.218 0.611 -1.172
H 1.251 -1.590 3.899 0.254 0.812 0.011
H -1.730 -0.406 1.800 -0.277 0.243 -0.136
H -1.734 0.607 -0.603 -0.963 0.390 -0.307
H 1.244 0.094 -0.691 -0.906 -0.476 -0.219
H 1.220 1.452 -2.693 2.914 -0.600 -2.377
H 0.643 2.382 -1.400 0.018 0.977 0.613
H -0.468 1.662 -2.597 -0.142 0.582 -0.224
H 0.667 -1.002 -2.851 1.000 -0.160 -0.959
H -1.032 -0.792 -2.611 -0.211 0.192 0.034
H -0.098 -1.816 -1.494 -0.106 0.228 -0.750

## C(=C\c1cccs1)/C=N/Cc1ccccc1

Energy above the relaxed shape: 7.109 eV

29
positions, forces
C -1.468 0.659 0.168 -4.553 -0.876 8.817
C -2.652 0.016 0.116 0.785 0.089 -4.740
C -3.725 -0.075 1.021 -4.084 -2.541 -6.248
C -5.071 -0.595 0.420 3.166 4.628 12.623
C -5.980 -0.596 1.638 7.076 2.128 -2.817
C -5.455 -0.010 2.738 0.312 0.698 1.671
S -3.796 0.563 2.476 -1.592 0.445 3.820
C -0.419 0.606 -0.656 -2.872 -1.960 -5.946
N 0.588 1.139 -0.268 7.764 1.900 -0.918
C 1.751 1.095 -1.360 -6.864 3.396 -0.762
C 2.841 0.426 -0.945 6.227 -4.940 0.754
C 3.520 0.550 0.257 0.445 -0.092 -0.510
C 4.707 -0.123 0.586 0.483 -1.733 1.554
C 5.259 -1.165 -0.265 -12.871 10.306 -2.048
C 4.578 -1.147 -1.474 6.284 -5.844 -2.330
C 3.497 -0.492 -1.795 -4.296 1.486 -2.351
H -1.304 0.895 1.379 0.370 0.187 -3.283
H -2.853 -0.321 -0.976 -0.183 0.016 1.902
H -5.225 -1.049 -0.389 -0.881 -3.379 -6.543
H -6.892 -0.877 1.634 -6.136 -2.151 -0.196
H -5.984 0.109 3.741 1.050 -0.013 -1.631
H -0.712 0.201 -1.756 1.154 0.600 2.011
H 1.279 0.814 -2.338 0.601 -0.423 0.810
H 2.005 2.123 -1.524 0.024 0.937 0.128
H 3.060 1.238 0.882 -0.293 1.131 1.754
H 5.101 -0.002 1.662 -0.512 -0.017 -1.912
H 5.990 -1.589 -0.038 11.152 -6.820 3.121
H 5.156 -1.918 -2.376 -2.114 2.263 2.582
H 3.034 -0.759 -2.772 0.357 0.578 0.691